**Deprotonation enthalpies of c1nc2c(o1)CNCN2, computed (gas phase, 298.15 K, ±0.5 kcal/mol)**

ion formed	atom	deprotonation enthalpy (kcal/mol)
c1nc2c(o1)CNC[N-]2	N	365.0
c1nc2c(o1)C[N-]CN2	N	379.3